**Conformers, computed (isolated molecules, atoms numbered as in the SMILES, hydrogens last, machine-learned potential, ±0.1 kcal/mol)**

**CC(=O)CC(=O)O/N=C\Oc1ccccc1**

conformer	shape	energy above the lowest (kcal/mol)
1	C1-C2-C4-C5 161°; C2-C4-C5-O6 114°; C4-C5-O7-N8 -1°; C5-O7-N8-C9 172°; N8-C9-O10-C11 173°	0.00
2	C1-C2-C4-C5 154°; C2-C4-C5-O6 115°; C4-C5-O7-N8 0°; C5-O7-N8-C9 179°; N8-C9-O10-C11 167°	0.03
3	C1-C2-C4-C5 -60°; C2-C4-C5-O6 -6°; C4-C5-O7-N8 179°; C5-O7-N8-C9 -177°; N8-C9-O10-C11 169°	0.09
4	C1-C2-C4-C5 57°; C2-C4-C5-O6 12°; C4-C5-O7-N8 -178°; C5-O7-N8-C9 178°; N8-C9-O10-C11 168°	0.12
5	C1-C2-C4-C5 -33°; C2-C4-C5-O6 109°; C4-C5-O7-N8 -177°; C5-O7-N8-C9 -158°; N8-C9-O10-C11 167°	0.25

**C=C[C@H](OC/C=C/N)OC(C)=O**

conformer	shape	energy above the lowest (kcal/mol)
1	C1-C2-C3-O4 -127°; C2-C3-O4-C5 166°; C3-O4-C5-C6 86°; O4-C5-C6-C7 -123°; C6-C7-N8-H21 22°	0.00
2	C1-C2-C3-O4 132°; C2-C3-O4-C5 164°; C3-O4-C5-C6 87°; O4-C5-C6-C7 -127°; C6-C7-N8-H21 -150°	0.83
3	C1-C2-C3-O4 -127°; C2-C3-O4-C5 171°; C3-O4-C5-C6 -175°; O4-C5-C6-C7 116°; C6-C7-N8-H21 19°	1.40
4	C1-C2-C3-O4 -125°; C2-C3-O4-C5 166°; C3-O4-C5-C6 96°; O4-C5-C6-C7 8°; C6-C7-N8-H21 -148°	1.44
5	C1-C2-C3-O4 131°; C2-C3-O4-C5 168°; C3-O4-C5-C6 -171°; O4-C5-C6-C7 -116°; C6-C7-N8-H21 -150°	1.57

**Cl[C@H]1CCN(Cl)C1**

conformer	shape	energy above the lowest (kcal/mol)
1	differs in other angles	0.00
2	differs in other angles	0.09
3	differs in other angles	0.56

**C#C[C@H](OC(F)(F)F)c1ccccc1**

conformer	shape	energy above the lowest (kcal/mol)
1	C2-C3-O4-C5 146°; C3-O4-C5-F6 57°; C2-C3-C9-C10 -116°	0.00
2	C2-C3-O4-C5 -79°; C3-O4-C5-F6 -80°; C2-C3-C9-C10 -158°	1.44
3	C2-C3-O4-C5 -49°; C3-O4-C5-F6 -37°; C2-C3-C9-C10 -175°	1.64